## Proton affinities (calculated, gas phase, 298.15 K, machine-learned potential, ±2 kJ/mol)

### CS(=O)(=O)C1CC(C(=O)O)OC1=O

ion formed	atom	proton affinity (kJ/mol)
CS(=O)(=O)C1CC(C(O)=[OH+])OC1=O	O	840.4
CS(=O)(=O)C1CC(C(=O)O)OC1=[OH+]	O	829.0
CS(=O)(=[OH+])C1CC(C(=O)O)OC1=O	O	820.5
CS(=O)(=O)C1CC(C(=O)O)[OH+]C1=O	O	756.9

### CS(=O)(=O)C1CC(C2CC2)C(=O)O1

ion formed	atom	proton affinity (kJ/mol)
CS(=O)(=O)C1CC(C2CC2)C(=[OH+])O1	O	832.6
CS(=O)(=[OH+])C1CC(C2CC2)C(=O)O1	O	793.0

### CS(=O)(=O)C1CC(C2CC2)OC1=O

ion formed	atom	proton affinity (kJ/mol)
CS(=O)(=O)C1CC(C2CC2)OC1=[OH+]	O	848.7
CS(=O)(=O)C1CC(C2CC2)[OH+]C1=O	O	765.5

### CS(=O)(=O)C1CC(C=O)C(=O)O1

ion formed	atom	proton affinity (kJ/mol)
CS(=O)(=O)C1CC(C=O)C(=[OH+])O1	O	811.5
CS(=O)(=O)C1CC(C=[OH+])C(=O)O1	O	811.3
CS(=O)(=[OH+])C1CC(C=O)C(=O)O1	O	776.2
CS(=O)(=O)C1CC(C=O)C(=O)[OH+]1	O	725.9